**Bonds broken and formed, computed (isolated molecules, 298.15 K, bond dissociation enthalpies in kJ/mol, from a machine-learned potential, ±2 kJ/mol)**

C#Cc1coc(CN)n1 + chloromethane (CCl) → propyne (C#CC) + NCc1nc(Cl)co1: ΔH 8.8 kJ/mol
  broken: C-C in C#Cc1coc(CN)n1 606.6, C-Cl in chloromethane (CCl) 349.7
  formed: C-C in propyne (C#CC) 528.0, C-Cl in NCc1nc(Cl)co1 419.5